Proton affinities of O=C(c1nn[nH]n1)N(B(O)O)C1(O)CCCNC1, computed (isolated molecules, 298.15 K, ±3 kJ/mol)

ion formed: atom | proton affinity (kJ/mol)
O=C(c1nn[nH]n1)N(B(O)O)C1(O)CCC[NH2+]C1: N | 979.6
OB(O)N(C(=[OH+])c1nn[nH]n1)C1(O)CCCNC1: O | 900.3
O=C(c1n[nH]n[nH+]1)N(B(O)O)C1(O)CCCNC1: N | 871.8
O=C(c1nn[nH][nH+]1)N(B(O)O)C1(O)CCCNC1: N | 810.4
O=C(c1n[nH][nH+]n1)N(B(O)O)C1(O)CCCNC1: N | 785.8